Calculated tautomeric equilibria (gas phase, 298.15 K, ±0.3 to 0.9 kcal/mol)

| tautomer A | tautomer B | ΔH (A to B) (kcal/mol) | ΔG (A to B) (kcal/mol) |
| --- | --- | --- | --- |
| C=C(O)Nc1cccc(C(=O)OC=C(O)OC)c1 | COC(=O)COC(=O)c1cccc(NC(C)=O)c1 | -51.8 | -51.9 |
| C=C(O)Nc1cccc(C(=O)OCC(=O)OC)c1 | COC(=O)COC(=O)c1cccc(NC(C)=O)c1 | -24.4 | -25.0 |
| COC(O)=COC(=O)c1cccc(N=C(C)O)c1 | COC(=O)COC(=O)c1cccc(NC(C)=O)c1 | -36.4 | -36.9 |
| COC(O)=COC(=O)c1cccc(NC(C)=O)c1 | COC(=O)COC(=O)c1cccc(NC(C)=O)c1 | -26.5 | -26.6 |
| C=C(O)N=CS | CC(=O)N=CS | -15.1 | -15.8 |
| C=C(O)NC=S | CC(=O)N=CS | -8.2 | -9.5 |
| CC(O)=NC=S | CC(=O)N=CS | -0.1 | -0.8 |
| CCC1OCC=C2C=NC(C(=O)OC)C(C(=N)O)=C21 | CCC1OCCc2cnc(C(=O)OC)c(C(N)=O)c21 | -36.2 | -36.2 |
| CCC1OCC=c2cnc(=C(O)OC)c(C(=N)O)c21 | CCC1OCCc2cnc(C(=O)OC)c(C(N)=O)c21 | -44.6 | -44.2 |
| CCC1OCC=C2C=NC(C(=O)OC)C(C(N)=O)=C21 | CCC1OCCc2cnc(C(=O)OC)c(C(N)=O)c21 | -20.6 | -21.0 |
| CCC1OCC=c2cnc(=C(O)OC)c(C(N)=O)c21 | CCC1OCCc2cnc(C(=O)OC)c(C(N)=O)c21 | -32.1 | -31.4 |
| C=C(O)c1cc(NCc2ccccc2)cc2ncsc12 | CC(=O)c1cc(NCc2ccccc2)cc2ncsc12 | -14.7 | -14.4 |
| CS(=O)(=O)C(=N)C(O)OCF | CS(=O)(=O)C(N)C(=O)OCF | -19.2 | -19.4 |
| CS(=O)(=O)C(N)=C(O)OCF | CS(=O)(=O)C(N)C(=O)OCF | -15.3 | -15.6 |
| COC(=O)C(=O)C(O)OCC(C)(C)C | COC(=O)C(O)C(=O)OCC(C)(C)C | -18.4 | -18.0 |
| COC(=O)C(O)=C(O)OCC(C)(C)C | COC(=O)C(O)C(=O)OCC(C)(C)C | -13.7 | -14.0 |
| COC(O)=C(O)C(=O)OCC(C)(C)C | COC(=O)C(O)C(=O)OCC(C)(C)C | -14.3 | -14.7 |
| COC(O)C(=O)C(=O)OCC(C)(C)C | COC(=O)C(O)C(=O)OCC(C)(C)C | -18.5 | -18.0 |
| C=CCC(O)CC(=C)O | C=CCC(O)CC(C)=O | -13.0 | -13.7 |
| C=CCC(O)C=C(C)O | C=CCC(O)CC(C)=O | -9.4 | -10.2 |
| CC(O)=CP(=O)(O)O | CC(=O)CP(=O)(O)O | -3.0 | -3.5 |
| C=C(O)CP(=O)(O)O | CC(=O)CP(=O)(O)O | -11.7 | -11.8 |
| CC(S)=CC#N | CC(=S)CC#N | 4.7 | 4.5 |
| C=C(S)CC#N | CC(=S)CC#N | -2.0 | -2.1 |
| C=CC(O)=Cc1ccc(C(F)(F)F)cc1 | C=CC(=O)Cc1ccc(C(F)(F)F)cc1 | -4.6 | -4.9 |
| O=[N+]([O-])OOC(O)=CCl | O=C(CCl)OO[N+](=O)[O-] | -19.3 | -19.5 |
| OC=CCC=CO | O=CCCCC=O | -16.2 | -16.3 |
| O=CCCC=CO | O=CCCCC=O | -9.7 | -8.7 |